# Geometry and vibrations, calculated (isolated molecules, Å, at the energy minimum)

## COc1ccc(/C=C/C=C\B(O)O)cc1, C11H13BO3

Harmonic vibrations (cm^-1): 24, 36, 49, 63, 105, 142, 147, 190, 228, 261, 268, 298, 315, 405, 413, 430, 451, 473, 512, 527, 580, 581, 644, 657, 658, 731, 783, 786, 793, 820, 843, 867, 890, 949, 978, 988, 1014, 1028, 1035, 1042, 1082, 1104, 1131, 1183, 1196, 1213, 1225, 1256, 1282, 1310, 1316, 1331, 1342, 1354, 1421, 1450, 1470, 1480, 1507, 1517, 1553, 1616, 1632, 1660, 1674, 3022, 3090, 3109, 3131, 3134, 3159, 3174, 3188, 3206, 3213, 3221, 3851, 3896
Zero-point energy: 6.119 eV
Entropy at 298.15 K (vibrations below 60 cm^-1 counted as 60): 510.0 J/(mol K)
Rotational constants (GHz): 2.023, 0.186, 0.170

28
COc1ccc(/C=C/C=C\B(O)O)cc1
O -2.1536 4.6728 -3.4854
H 1.6484 1.5675 0.5823
H 1.2561 3.5748 -0.5171
H -0.8448 1.4097 -1.1913
H 0.9192 -4.3650 3.5046
H -2.9516 2.4864 -3.2338
C 0.7756 1.0971 0.1385
H 1.8194 -4.9479 2.0823
H 2.3223 -0.3665 1.7211
C 0.5414 -0.2864 0.5379
H 0.4454 -5.8829 2.7117
H -1.6118 -2.9077 0.1938
C 1.4549 -0.9169 1.3797
C 0.3706 3.1980 -1.0225
H 2.0253 -2.6854 2.4434
C 0.8345 -4.8837 2.5483
C 0.1787 -2.9509 1.3595
C -0.7536 -2.3358 0.5164
H -1.6918 5.5102 -3.4653
C 1.2897 -2.2374 1.7939
H 0.1227 5.0242 -1.9525
C -0.5739 -1.0288 0.1143
B -1.5748 3.7193 -2.6872
O -2.1793 2.4952 -2.6640
C 0.0294 1.8275 -0.7133
C -0.2967 4.0258 -1.8578
H -1.3101 -0.5748 -0.5343
O -0.0918 -4.2384 1.6966

## COc1ccc(/C=C\C=C\B(O)O)cc1, C11H13BO3

Harmonic vibrations (cm^-1): 26, 32, 51, 73, 110, 115, 160, 188, 224, 251, 288, 296, 315, 401, 423, 438, 464, 508, 509, 525, 535, 567, 634, 654, 682, 723, 759, 783, 826, 841, 853, 859, 878, 954, 982, 989, 1012, 1030, 1032, 1042, 1080, 1092, 1132, 1183, 1197, 1204, 1212, 1235, 1274, 1296, 1330, 1336, 1343, 1372, 1422, 1443, 1455, 1480, 1507, 1518, 1553, 1615, 1636, 1662, 1674, 3022, 3090, 3109, 3141, 3159, 3161, 3175, 3176, 3196, 3211, 3220, 3865, 3897
Zero-point energy: 6.119 eV
Entropy at 298.15 K (vibrations below 60 cm^-1 counted as 60): 510.0 J/(mol K)
Rotational constants (GHz): 1.247, 0.224, 0.195

28
COc1ccc(/C=C\C=C\B(O)O)cc1
C -0.2997 1.8420 0.8923
O -3.2426 -2.6877 -0.1140
C -0.3140 -2.4966 0.0198
H 1.5169 5.2400 -0.1181
C 0.1569 0.5377 0.8640
H 0.4915 4.8973 -1.5339
B -2.4887 -3.8118 0.0445
O -3.1473 -5.0113 0.1219
H -0.3493 -0.2092 1.4581
C 1.8158 -1.1853 0.0556
C 0.3622 2.8356 0.1687
H 2.0369 3.2605 -1.1256
H -0.9141 -1.6093 -0.1414
H -1.1631 2.1185 1.4800
H -4.1779 -2.8947 -0.1586
H 2.8958 -1.2548 -0.0114
C 0.4900 5.1084 -0.4632
C 1.2854 0.1809 0.1110
C 1.4981 2.5111 -0.5671
H -2.5573 -5.7561 0.2313
H 2.8372 0.9508 -1.1479
C 1.9501 1.1947 -0.5776
C 1.1270 -2.3448 0.0604
C -0.9442 -3.6837 0.1303
H -0.0742 6.0151 -0.2744
H 1.6987 -3.2662 0.0525
H -0.3250 -4.5651 0.2846
O -0.1652 4.0840 0.2583

## COc1ccc(/C=C/C=C/C(C)=O)cc1, C13H14O2

Harmonic vibrations (cm^-1): 25, 42, 50, 74, 103, 143, 144, 159, 207, 220, 241, 283, 285, 323, 399, 429, 447, 455, 526, 527, 563, 575, 606, 650, 730, 775, 815, 829, 830, 851, 870, 895, 948, 966, 978, 1011, 1022, 1028, 1047, 1081, 1130, 1177, 1183, 1196, 1214, 1222, 1248, 1281, 1290, 1320, 1325, 1334, 1343, 1372, 1397, 1456, 1480, 1480, 1489, 1507, 1517, 1553, 1618, 1647, 1660, 1677, 1725, 3024, 3047, 3093, 3118, 3138, 3156, 3162, 3165, 3167, 3174, 3175, 3191, 3209, 3222
Zero-point energy: 6.449 eV
Entropy at 298.15 K (vibrations below 60 cm^-1 counted as 60): 514.4 J/(mol K)
Rotational constants (GHz): 3.047, 0.156, 0.149

29
COc1ccc(/C=C/C=C/C(C)=O)cc1
H -2.0089 1.6213 -0.2784
H 2.0357 0.5787 -2.4655
C -0.5860 -0.7983 1.6018
H 0.0377 1.0349 -1.2533
C 4.0730 0.3866 -4.0927
C -0.7273 0.1180 0.5458
C -1.5514 -0.9131 2.5792
C 4.3857 -0.6755 -3.0657
H -4.5233 1.5466 3.5907
C 2.3098 -0.2019 -1.7640
C -2.8616 0.8033 1.5033
C -4.7612 0.4839 3.5233
H 1.6711 -1.2096 0.0368
H 4.0030 1.3663 -3.6208
C 0.2620 0.2717 -0.5140
H 3.7397 -1.6783 -1.2609
H -5.3358 0.1853 4.3931
C -1.8754 0.9074 0.5244
H 3.1188 0.1831 -4.5783
C 1.4012 -0.4316 -0.6674
H 0.2904 -1.4282 1.6597
H -5.3439 0.2978 2.6197
H -3.7357 1.4327 1.4446
C -2.6989 -0.1124 2.5367
O 5.3989 -1.3472 -3.1482
O -3.5864 -0.3048 3.5436
H 4.8649 0.3958 -4.8343
C 3.4489 -0.8955 -1.9512
H -1.4448 -1.6169 3.3920

## COc1ccc(/C=C\C=C/C(C)C)cc1, C14H18O

Harmonic vibrations (cm^-1): 19, 26, 34, 82, 86, 126, 163, 187, 232, 244, 253, 258, 292, 310, 354, 375, 421, 426, 429, 503, 516, 574, 592, 643, 704, 723, 765, 775, 813, 826, 832, 846, 864, 931, 950, 954, 974, 980, 987, 1018, 1030, 1043, 1084, 1130, 1135, 1166, 1183, 1197, 1199, 1212, 1221, 1256, 1283, 1296, 1333, 1337, 1341, 1344, 1399, 1402, 1418, 1447, 1474, 1481, 1494, 1496, 1506, 1509, 1516, 1518, 1553, 1614, 1641, 1662, 1693, 3021, 3027, 3029, 3061, 3089, 3099, 3106, 3115, 3117, 3126, 3146, 3157, 3169, 3175, 3178, 3194, 3209, 3220
Zero-point energy: 7.745 eV
Entropy at 298.15 K (vibrations below 60 cm^-1 counted as 60): 520.3 J/(mol K)
Rotational constants (GHz): 1.927, 0.191, 0.182

33
COc1ccc(/C=C\C=C/C(C)C)cc1
C 1.1521 0.8178 -0.9709
C -0.7123 -1.2043 0.5926
H 0.3511 -1.0246 0.6882
H -2.3149 -4.5182 2.1062
H -3.7029 -4.2955 -0.6562
C 2.4266 1.2671 -1.2627
C -2.6828 -3.9201 -0.5707
H -1.8775 1.9829 0.0118
H -0.0510 3.5728 0.5653
H -2.4165 -3.4239 -1.5030
H -3.2283 -2.1244 0.4485
H -2.0191 -4.7770 -0.4423
H 2.2008 4.3834 0.0701
H 3.9042 4.9583 -1.3399
H 0.8502 -0.1641 -1.3057
C -1.1475 -2.4685 0.7283
C -1.1302 1.1976 0.0376
H -0.4063 -3.2374 0.9298
H -3.9917 -4.0419 1.8368
C 1.9257 3.3823 -0.2229
H -2.9096 -2.9924 2.7621
C 2.8255 2.5494 -0.8815
C 4.5176 4.1983 -0.8528
C 0.2351 1.6279 -0.2838
H 4.4814 4.3426 0.2284
O 4.0980 2.8965 -1.2097
C -2.5562 -2.9665 0.6173
H 5.5431 4.2864 -1.1953
C -1.5523 -0.0389 0.3703
H -2.6152 -0.1596 0.5358
H 3.1291 0.6458 -1.7994
C -2.9702 -3.6677 1.9097
C 0.6441 2.9162 0.0580

## COc1ccc(/C=C\C=C\C(C)C)cc1, C14H18O

Harmonic vibrations (cm^-1): 26, 30, 56, 73, 96, 131, 165, 182, 215, 230, 250, 263, 286, 304, 346, 384, 401, 425, 447, 480, 502, 527, 558, 636, 679, 722, 757, 780, 826, 840, 858, 864, 875, 931, 953, 969, 972, 975, 986, 1016, 1030, 1079, 1088, 1128, 1134, 1169, 1183, 1196, 1206, 1212, 1222, 1254, 1279, 1293, 1326, 1333, 1339, 1346, 1365, 1399, 1418, 1442, 1454, 1480, 1494, 1496, 1506, 1508, 1516, 1518, 1553, 1616, 1649, 1664, 1700, 3021, 3027, 3029, 3034, 3089, 3099, 3104, 3112, 3116, 3118, 3141, 3157, 3159, 3164, 3175, 3190, 3206, 3219
Zero-point energy: 7.735 eV
Entropy at 298.15 K (vibrations below 60 cm^-1 counted as 60): 523.6 J/(mol K)
Rotational constants (GHz): 1.238, 0.212, 0.194

33
COc1ccc(/C=C\C=C\C(C)C)cc1
C 0.7018 -0.4223 1.5229
H 1.7685 -0.8361 3.2789
H 0.4364 -2.4794 2.1108
C 0.0591 -0.6036 -1.5973
H 1.7394 1.1498 5.0093
H -3.2824 -0.5816 -5.3127
C 3.4543 1.3911 2.8503
H 0.2954 1.7845 4.2185
C -2.0757 -1.6805 -1.5490
H 1.5429 1.9793 2.0755
C 1.3842 1.7988 4.2067
H -3.9125 0.7393 -4.2967
H -2.7706 -2.3742 -1.0933
C -0.8256 -1.4882 -0.9636
H 1.7202 2.8132 4.4230
H 3.8564 1.0852 1.8854
C -0.3075 0.0791 -2.7426
C -3.1237 0.4499 -4.9933
H 3.8687 0.7299 3.6135
H -0.8253 -3.2568 0.2927
C 0.2331 -1.7799 1.3076
C 1.9280 1.3230 2.8603
H 3.7972 2.4038 3.0630
H 1.0560 -0.4735 -1.2000
O -1.8444 0.6167 -4.4154
H 0.3780 0.7530 -3.2365
C -0.4661 -2.2347 0.2500
C -1.5768 -0.1039 -3.2939
H -3.4473 -1.1646 -3.1088
H -3.1480 1.1037 -5.8585
C 1.4602 -0.0690 2.5707
C -2.4648 -0.9940 -2.6971
H 0.3910 0.3419 0.8197

## COc1ccc(/C=C/C=C\C2CCC2)cc1, C15H18O

Harmonic vibrations (cm^-1): 17, 31, 42, 55, 100, 119, 139, 169, 176, 243, 259, 265, 278, 357, 381, 418, 422, 473, 495, 547, 572, 590, 647, 663, 726, 765, 780, 793, 796, 820, 839, 866, 876, 912, 938, 944, 949, 970, 976, 981, 1010, 1028, 1038, 1076, 1083, 1106, 1130, 1183, 1183, 1196, 1204, 1214, 1230, 1244, 1254, 1256, 1269, 1275, 1282, 1286, 1304, 1327, 1340, 1351, 1358, 1447, 1463, 1480, 1482, 1491, 1507, 1516, 1518, 1553, 1620, 1652, 1662, 1689, 3022, 3055, 3058, 3068, 3077, 3090, 3116, 3119, 3128, 3134, 3135, 3152, 3158, 3174, 3175, 3189, 3207, 3220
Zero-point energy: 7.933 eV
Entropy at 298.15 K (vibrations below 60 cm^-1 counted as 60): 525.6 J/(mol K)
Rotational constants (GHz): 1.641, 0.151, 0.142

34
COc1ccc(/C=C/C=C\C2CCC2)cc1
H 0.5834 -4.0622 2.6141
C 0.9692 -0.8882 3.1647
C -0.5180 1.8136 -3.8928
H 1.8435 1.7378 0.3025
H -1.7719 -3.9611 3.4859
C 0.5254 2.5789 -3.3859
H 0.5388 2.8150 -6.1371
H -0.6266 -1.6934 5.2042
H -0.1648 -0.5319 0.6720
H -1.0291 -4.1590 5.0829
H 1.5410 -0.8568 4.0876
C 0.6431 0.1458 0.9167
C 0.4734 1.3012 -1.3085
C -0.0720 -1.9445 3.1081
H -1.0733 2.9667 -6.8692
C -1.0866 -2.0411 4.2788
H -1.0294 -0.2488 -1.2619
C -1.0706 0.7941 -3.1101
H 0.9719 3.3725 -3.9642
H 1.8212 2.9111 -1.7182
H 1.1687 -3.4043 4.1553
O -1.0657 1.9741 -5.1260
C -0.5831 0.5455 -1.8436
C 0.3421 -3.4020 3.4443
C -0.5189 2.9948 -5.9374
C 1.0299 1.0751 0.0226
H 2.0727 0.7180 2.4201
H -0.6383 3.9748 -5.4720
C -1.0112 -3.5780 4.1643
C 1.0059 2.3129 -2.1046
H -1.8823 0.2113 -3.5211
H -0.6122 -1.9319 2.1619
H -2.0505 -1.5529 4.1534
C 1.2747 0.0128 2.2134